# Electron affinities of radicals (computed, isolated molecules, 298.15 K, ±0.02 eV)

radical: anion, electron affinity (eV)
- COC(=O)[C]1CCCC1C(C)C: COC(=O)[C-]1CCCC1C(C)C, 1.443
- COC(C)(C)C[S]: COC(C)(C)C[S-], 2.150
- [CH2]C(=O)n1c(F)nnc1N(B(O)O)[Si](C)(C)C: [CH2-]C(=O)n1c(F)nnc1N(B(O)O)[Si](C)(C)C, 3.188